**Conformers, computed (isolated molecules, atoms numbered as in the SMILES, hydrogens last, machine-learned potential, ±0.004 eV)**

COC(=O)[C@H]1CO[C@@H](CN)C1

| conformer | shape | relative energy (eV) |
| --- | --- | --- |
| 1 | C1-O2-C3-O4 0°; O2-C3-C5-C6 66°; O7-C8-C9-N10 -62°; C8-C9-N10-H21 60° | 0.000 |
| 2 | C1-O2-C3-O4 0°; O2-C3-C5-C6 115°; O7-C8-C9-N10 -59°; C8-C9-N10-H21 52° | 0.025 |
| 3 | C1-O2-C3-O4 0°; O2-C3-C5-C6 171°; O7-C8-C9-N10 59°; C8-C9-N10-H21 176° | 0.027 |
| 4 | C1-O2-C3-O4 0°; O2-C3-C5-C6 60°; O7-C8-C9-N10 57°; C8-C9-N10-H21 174° | 0.035 |
| 5 | C1-O2-C3-O4 1°; O2-C3-C5-C6 -53°; O7-C8-C9-N10 58°; C8-C9-N10-H21 177° | 0.050 |

COC(=O)[C@H]1CO[C@H](Cc2ccccc2)C1

| conformer | shape | relative energy (eV) |
| --- | --- | --- |
| 1 | C1-O2-C3-O4 1°; O2-C3-C5-C6 81°; O7-C8-C9-C10 -66°; C8-C9-C10-C11 -99° | 0.000 |
| 2 | C1-O2-C3-O4 1°; O2-C3-C5-C6 68°; O7-C8-C9-C10 -63°; C8-C9-C10-C11 76° | 0.006 |
| 3 | C1-O2-C3-O4 -2°; O2-C3-C5-C6 147°; O7-C8-C9-C10 179°; C8-C9-C10-C11 -74° | 0.032 |
| 4 | C1-O2-C3-O4 -1°; O2-C3-C5-C6 -68°; O7-C8-C9-C10 -67°; C8-C9-C10-C11 -99° | 0.045 |
| 5 | C1-O2-C3-O4 -1°; O2-C3-C5-C6 159°; O7-C8-C9-C10 -65°; C8-C9-C10-C11 78° | 0.051 |